## Heats of reaction (computed, gas phase, 298.15 K, ±4 kJ/mol)

reaction	type	ΔH (kJ/mol)	Gibbs energy of reaction (kJ/mol)
C#CCN(C(=O)O)c1ccc(C(F)(F)F)cc1 + hydrogen, [H][H] = C=CCN(C(=O)O)c1ccc(C(F)(F)F)cc1	hydrogenation of the C#C bond to C=C	-181	-142
C#CCN(C(=O)O)c1ccc(C(F)(F)F)cc1 + methane, C = propyne, C#CC + CN(C(=O)O)c1ccc(C(F)(F)F)cc1	exchange of groups with methane	2	-4